One bond to hydrogen stretched or pressed, calculated positions (Å) and forces (kcal/mol/Å, ±0.2). Atoms in the order of the SMILES, hydrogens last

molecule              bond    relaxed length (Å)  length (Å)  force on H, away from its neighbour (kcal/mol/Å)  energy above the relaxed shape (kcal/mol)
Cc1ccc(CO/C=C\Br)cc1  C1–H13  1.091               1.200       -60.1                                             3.6
C=CC[C@@H](CN)CCC#N   C3–H14  1.091               0.960       144.8                                             8.3

# Cc1ccc(CO/C=C\Br)cc1

atom x y z Fx Fy Fz
C1 1.813 -0.657 -3.189 12.3 50.1 -12.5
C2 0.950 -0.668 -1.960 1.1 2.0 -1.0
C3 -0.438 -0.622 -2.058 -0.4 -0.2 0.1
C4 -1.233 -0.592 -0.917 -0.2 -0.2 0.1
C5 -0.657 -0.621 0.348 -0.3 0.3 -0.6
C6 -1.515 -0.620 1.583 -0.2 -0.2 0.7
O7 -0.992 0.218 2.613 -0.1 0.0 -0.1
C8 -1.000 1.533 2.309 0.1 0.0 0.0
C9 -0.391 2.454 3.051 0.0 -0.5 0.0
Br10 0.590 2.018 4.589 -0.1 0.0 -0.2
C11 0.732 -0.667 0.455 0.1 -0.3 -0.2
C12 1.521 -0.688 -0.686 1.0 -0.2 0.1
H13 2.111 0.466 -3.489 -14.7 -56.4 14.5
H14 2.736 -1.210 -3.025 0.7 2.2 -0.4
H15 1.294 -1.100 -4.038 0.6 2.4 -0.4
H16 -0.904 -0.602 -3.035 0.0 0.1 -0.3
H17 -2.311 -0.547 -1.015 0.3 0.0 0.1
H18 -1.556 -1.610 2.034 0.0 0.2 -0.1
H19 -2.535 -0.313 1.336 0.2 0.0 0.0
H20 -1.542 1.830 1.418 0.0 0.1 0.1
H21 -0.433 3.499 2.805 -0.1 0.3 0.0
H22 1.190 -0.673 1.435 0.2 0.0 0.1
H23 2.599 -0.723 -0.589 -0.5 0.1 0.0

# C=CC[C@@H](CN)CCC#N

atom x y z Fx Fy Fz
C1 1.538 0.551 -3.046 0.2 1.3 0.9
C2 0.439 -0.015 -2.550 -1.3 -3.2 -1.5
C3 -0.380 0.557 -1.438 -50.9 -121.5 -36.6
C4 -0.430 -0.352 -0.202 -1.1 -2.1 -0.6
C5 0.960 -0.500 0.421 -0.1 -0.8 0.1
N6 1.453 0.772 0.951 -1.2 0.2 -0.2
C7 -1.475 0.189 0.772 0.4 0.1 -0.9
C8 -1.724 -0.689 2.006 -0.2 -0.1 0.5
C9 -0.706 -0.519 3.042 -0.6 -0.3 -0.6
N10 0.108 -0.343 3.845 0.5 0.2 0.5
H11 1.904 1.494 -2.657 0.0 -0.4 -0.2
H12 2.096 0.095 -3.852 0.0 -0.1 -0.1
H13 0.104 -0.962 -2.963 0.3 0.0 -0.2
H14 -0.024 1.409 -1.174 53.9 128.5 39.4
H15 -1.402 0.719 -1.791 -1.0 -2.0 -0.8
H16 -0.751 -1.351 -0.520 0.0 -0.5 0.4
H17 1.639 -0.835 -0.362 0.1 0.0 0.0
H18 0.944 -1.289 1.179 0.0 0.2 -0.1
H19 1.267 0.837 1.944 0.0 0.1 -0.1
H20 2.454 0.829 0.846 1.0 0.1 -0.1
H21 -2.424 0.280 0.241 0.2 0.0 0.2
H22 -1.189 1.194 1.088 -0.2 0.0 0.1
H23 -2.684 -0.441 2.457 0.1 0.1 0.0
H24 -1.761 -1.743 1.727 0.1 0.0 0.0